# Electron affinities of radicals (computed, isolated molecules, 298.15 K, ±0.4 kcal/mol)

radical: anion, electron affinity (kcal/mol)
O=C1[N]CC1CCl: O=C1[N-]CC1CCl, 71.4